Computed effects of one substituent (gas phase, 298.15 K, ±0.02 eV)

**Bond dissociation enthalpy**

substituent: molecule, product, bond dissociation enthalpy (eV)
- ethynyl: C#CCC(=O)OC(=O)CC#C, C#C[CH]C(=O)OC(=O)CC#C + [H], 3.722
- carbamoyl: C#CCC(=O)OC(=O)CC(N)=O, C#CCC(=O)OC(=O)[CH]C(N)=O + [H], 4.029
- tert-butyl: C#CCC(=O)OC(=O)CC(C)(C)C, C#CCC(=O)OC(=O)[CH]C(C)(C)C + [H], 4.092
- trimethylsilyl: C#CCC(=O)OC(=O)C[Si](C)(C)C, C#CCC(=O)OC(=O)[CH][Si](C)(C)C + [H], 4.156
- carboxymethyl: C#CCC(=O)OC(=O)CCC(=O)O, C#CCC(=O)OC(=O)[CH]CC(=O)O + [H], 4.216
- H: C#CCC(=O)OC(C)=O, C#CCC(=O)OC([CH2])=O + [H], 4.280

**Deprotonation enthalpy**

substituent: molecule, product, deprotonation enthalpy (eV)
- nitro: O=[N+]([O-])c1ccc(C(F)(F)F)[nH]1, O=[N+]([O-])c1ccc(C(F)(F)F)[n-]1, 14.000
- trifluoromethyl: FC(F)(F)c1ccc(C(F)(F)F)[nH]1, FC(F)(F)c1ccc(C(F)(F)F)[n-]1, 14.287
- carbamoyl: NC(=O)c1ccc(C(F)(F)F)[nH]1, NC(=O)c1ccc(C(F)(F)F)[n-]1, 14.359
- acetyl: CC(=O)c1ccc(C(F)(F)F)[nH]1, CC(=O)c1ccc(C(F)(F)F)[n-]1, 14.435
- fluoro: Fc1ccc(C(F)(F)F)[nH]1, Fc1ccc(C(F)(F)F)[n-]1, 14.451
- ethynyl: C#Cc1ccc(C(F)(F)F)[nH]1, C#Cc1ccc(C(F)(F)F)[n-]1, 14.540
- hydroxymethyl: OCc1ccc(C(F)(F)F)[nH]1, OCc1ccc(C(F)(F)F)[n-]1, 14.558
- mercapto: FC(F)(F)c1ccc(S)[nH]1, FC(F)(F)c1ccc(S)[n-]1, 14.582
- hydroxy: Oc1ccc(C(F)(F)F)[nH]1, Oc1ccc(C(F)(F)F)[n-]1, 14.640
- isopropyl: CC(C)c1ccc(C(F)(F)F)[nH]1, CC(C)c1ccc(C(F)(F)F)[n-]1, 14.858
- H: FC(F)(F)c1ccc[nH]1, FC(F)(F)c1ccc[n-]1, 14.911
- methyl: Cc1ccc(C(F)(F)F)[nH]1, Cc1ccc(C(F)(F)F)[n-]1, 14.944

**Proton affinity**

substituent: molecule, product, proton affinity (eV)
- nitro: CCc1cccnc1[N+](=O)[O-], CCc1ccc[nH+]c1[N+](=O)[O-], 9.224
- fluoro: CCc1cccnc1F, CCc1ccc[nH+]c1F, 9.355
- mercapto: CCc1cccnc1S, CCc1ccc[nH+]c1S, 9.666
- carbamoyl: CCc1cccnc1C(N)=O, CCc1ccc[nH+]c1C(N)=O, 9.686
- methoxy: CCc1cccnc1OC, CCc1ccc[nH+]c1OC, 9.697
- H: CCc1cccnc1 (3-ethylpyridine), CCc1ccc[nH+]c1, 9.814
- hydroxymethyl: CCc1cccnc1CO, CCc1ccc[nH+]c1CO, 10.017
- isopropyl: CCc1cccnc1C(C)C, CCc1ccc[nH+]c1C(C)C, 10.067
- phenyl: CCc1cccnc1-c1ccccc1, CCc1ccc[nH+]c1-c1ccccc1, 10.094
- tert-butyl: CCc1cccnc1C(C)(C)C, CCc1ccc[nH+]c1C(C)(C)C, 10.146
- benzyl: CCc1cccnc1Cc1ccccc1, CCc1ccc[nH+]c1Cc1ccccc1, 10.175
- aminomethyl: CCc1cccnc1CN, CCc1ccc[nH+]c1CN, 10.324